## Reaction thermochemistry (calculated, isolated molecules, 298.15 K, from a machine-learned potential, ±3 kJ/mol)

reaction                                                     type                                              ΔH (kJ/mol)  Gibbs energy of reaction (kJ/mol)  log10 K
COc1ccc(CCC(Cl)C2CO2)cc1 ⇌ COc1ccc(CCC=C2CO2)cc1 + Cl        loss of hydrogen chloride                         95.8         49.7                               -8.7
COc1ccc(CCC(Cl)C2CO2)cc1 ⇌ COc1ccc(CC=CC2CO2)cc1 + Cl        loss of hydrogen chloride                         69.5         22.1                               -3.9
CSCC#CCN + ClCl ⇌ NCC#CCSCCl + Cl                            chlorination of a saturated carbon                -116.7       -112.4                             19.7
CSCC#CCN + [H][H] ⇌ CSCC=CCN                                 hydrogenation of the C#C bond to C=C              -173.5       -133.8                             23.4
FCC1CCC=CC1[SiH3] + ClCl ⇌ FCC1CC(Cl)C=CC1[SiH3] + Cl        chlorination of a saturated carbon                -131.2       -126.8                             22.2
FCC1CCC=CC1[SiH3] + Br ⇌ FCC1CCCC(Br)C1[SiH3]                addition of hydrogen bromide to the C=C bond      -72.3        -24.2                              4.2
CCCN(C)C(=O)CNC(C)=O + ClCl ⇌ CC(=O)NCC(=O)N(C)CC(C)Cl + Cl  chlorination of a saturated carbon                -129.1       -125.1                             21.9
CCCN(C)C(=O)CNC(C)=O + O ⇌ CC(=O)O + CCCN(C)C(=O)CN          hydrolysis of the C(=O)-N bond                    32.5         24.7                               -4.3
CCc1cnc[nH]1 + O[N+](=O)[O-] ⇌ CCc1[nH]cnc1[N+](=O)[O-] + O  nitration of the aromatic ring with nitric acid   -124.8       -117.3                             20.5
CCc1cnc[nH]1 + ClCl ⇌ CCc1[nH]cnc1Cl + Cl                    chlorination of the aromatic ring                 -119.8       -117.5                             20.6
CCc1cc(SC)cc(C2CC2)c1 + [H][H] ⇌ CCCc1cc(CC)cc(SC)c1         opening of the three-membered ring with hydrogen  -153.0       -118.7                             20.8
CCc1cc(SC)cc(C2CC2)c1 + [H][H] ⇌ CCc1cc(SC)cc(C(C)C)c1       opening of the three-membered ring with hydrogen  -153.5       -118.4                             20.7
CCc1cnc(C(C)C)nc1 + C ⇌ CC + Cc1cnc(C(C)C)nc1                exchange of groups with methane                   11.0         5.6                                -1.0
CCc1cnc(C(C)C)nc1 + ClCl ⇌ CCc1cnc(C(C)C)nc1Cl + Cl          chlorination of the aromatic ring                 -134.4       -130.4                             22.8
c1cc2c(cn1)SCC2 + ClCl ⇌ Clc1cncc2c1CCS2 + Cl                chlorination of the aromatic ring                 -122.5       -120.7                             21.1
c1cc2c(cn1)SCC2 + ClCl ⇌ ClC1CSc2cnccc21 + Cl                chlorination of a saturated carbon                -118.7       -116.7                             20.4